**Conformers of C=C(C)Cc1cccc(C(F)(F)F)c1, computed (gas phase, atoms numbered as in the SMILES, hydrogens last, ±0.4 kJ/mol)**

conformer,shape,ΔE (kJ/mol)
1,C1-C2-C4-C5 -117°; C2-C4-C5-C6 61°; C8-C9-C10-F11 150°,0.0
2,C1-C2-C4-C5 -116°; C2-C4-C5-C6 -121°; C8-C9-C10-F11 -151°,0.2
3,C1-C2-C4-C5 116°; C2-C4-C5-C6 121°; C8-C9-C10-F11 -83°,0.2
4,C1-C2-C4-C5 -117°; C2-C4-C5-C6 -136°; C8-C9-C10-F11 147°,0.5
5,C1-C2-C4-C5 -1°; C2-C4-C5-C6 90°; C8-C9-C10-F11 32°,1.0